**Tautomers, calculated (isolated molecules, 298.15 K, machine-learned potential, ±1.7 kJ/mol)**

| tautomer A | tautomer B | ΔH (A to B) (kJ/mol) | ΔG (A to B) (kJ/mol) |
| --- | --- | --- | --- |
| C=CC1CC(C(=O)O)N1 | C=CC1CC(=C(O)O)N1 | 121.7 | 117.8 |